## Bond strengths (calculated, gas phase, 298.15 K, some bonds left out, ±0.5 kcal/mol)

### NC(=O)c1nnon1

{"bond": "N-H", "radicals_formed": "[NH]C(=O)c1nnon1 + [H]", "bond_dissociation_enthalpy_kcal_per_mol": 115.7}
{"bond": "C-C", "radicals_formed": "N[C]=O + [c]1nnon1", "bond_dissociation_enthalpy_kcal_per_mol": 107.5}
{"bond": "C-N", "radicals_formed": "[NH2] + O=[C]c1nnon1", "bond_dissociation_enthalpy_kcal_per_mol": 103.4}

### NC(=O)n1ccnc1

{"bond": "C-H", "radicals_formed": "NC(=O)n1c[c]nc1 + [H]", "bond_dissociation_enthalpy_kcal_per_mol": 117.7}
{"bond": "C-N", "radicals_formed": "[NH2] + O=[C]n1ccnc1", "bond_dissociation_enthalpy_kcal_per_mol": 100.7}
{"bond": "C-N", "radicals_formed": "N[C]=O + C1=CN=C[N]1", "bond_dissociation_enthalpy_kcal_per_mol": 82.7}

### NC(=O)n1ccnn1

{"bond": "C-H", "radicals_formed": "NC(=O)n1[c]cnn1 + [H]", "bond_dissociation_enthalpy_kcal_per_mol": 123.2}
{"bond": "C-H", "radicals_formed": "NC(=O)n1c[c]nn1 + [H]", "bond_dissociation_enthalpy_kcal_per_mol": 120.4}
{"bond": "N-H", "radicals_formed": "[NH]C(=O)n1ccnn1 + [H]", "bond_dissociation_enthalpy_kcal_per_mol": 117.4}
{"bond": "C-N", "radicals_formed": "[NH2] + O=[C]n1ccnn1", "bond_dissociation_enthalpy_kcal_per_mol": 108.3}
{"bond": "C-N", "radicals_formed": "N[C]=O + C1=CN=N[N]1", "bond_dissociation_enthalpy_kcal_per_mol": 99.1}

### NC(=O)n1cnnc1N

{"bond": "C-H", "radicals_formed": "NC(=O)n1[c]nnc1N + [H]", "bond_dissociation_enthalpy_kcal_per_mol": 116.1}
{"bond": "C-N", "radicals_formed": "NC(=O)n1[c]nnc1 + [NH2]", "bond_dissociation_enthalpy_kcal_per_mol": 113.6}
{"bond": "N-H", "radicals_formed": "[NH]C(=O)n1cnnc1N + [H]", "bond_dissociation_enthalpy_kcal_per_mol": 111.8}
{"bond": "C-N", "radicals_formed": "[NH2] + Nc1nncn1[C]=O", "bond_dissociation_enthalpy_kcal_per_mol": 102.2}
{"bond": "N-H", "radicals_formed": "[NH]c1nncn1C(N)=O + [H]", "bond_dissociation_enthalpy_kcal_per_mol": 85.4}
{"bond": "C-N", "radicals_formed": "N[C]=O + NC1=NN=C[N]1", "bond_dissociation_enthalpy_kcal_per_mol": 74.0}